**Geometry, calculated (gas phase, Å, at the energy minimum)**

26
C9H13N3S
H 0.98 -1.33 1.57
H 3.29 3.77 -0.07
H -1.34 0.26 0.44
H 0.98 -1.22 -0.85
C -2.23 -2.03 1.59
C 0.28 -0.38 -0.81
C 1.12 0.85 -0.58
N 0.47 2.02 -0.47
H -2.22 -1.82 -0.56
H -1.20 0.54 -2.09
C -0.67 -0.60 0.38
H -3.10 -1.37 1.64
H -0.97 -1.19 -2.38
H -2.55 -3.05 1.77
N 3.22 1.75 -0.33
H 0.23 -0.04 -2.95
H -0.85 -2.72 0.09
S -1.04 -1.54 2.88
C -1.51 -1.87 0.26
H 0.38 0.24 2.10
C -0.46 -0.26 -2.14
C 2.63 2.93 -0.22
C 1.25 3.07 -0.28
N 2.44 0.68 -0.52
H 0.77 4.04 -0.18
C 0.09 -0.72 1.70

Structure: C[C@@H](c1nccnn1)[C@H]1CCSC1

25
C7H14N2OSi
C -1.06 -0.17 0.43
H 1.33 1.96 -0.14
H -0.10 2.62 -0.92
H 2.15 -0.96 -0.70
H 1.64 -0.31 1.43
H -0.76 0.21 -3.50
C -1.25 0.03 -2.55
H 1.27 2.11 -1.89
H -1.85 1.46 2.24
H -2.06 0.76 -2.45
H -1.94 0.47 0.38
H 1.69 -1.07 -2.39
C -0.92 1.00 2.60
H -1.43 -1.20 0.44
N 0.45 -3.18 1.84
C 1.31 -1.12 -1.37
H 1.04 -0.31 3.09
C 0.68 1.87 -1.01
H 0.93 -2.13 -1.20
H -1.70 -0.96 -2.60
Si -0.04 0.15 -1.14
N -0.40 0.12 1.70
C 0.61 -2.04 1.96
O -0.42 1.27 3.68
C 0.80 -0.59 2.07

Structure: C[Si](C)(C)CN(C=O)CC#N

35
C11H21NOSi
O -4.04 -3.22 0.31
H -0.83 0.54 -1.97
H -2.93 -3.54 -2.49
H -1.75 -3.90 1.04
C 0.12 -1.69 -0.40
H 1.38 -0.27 -1.09
Si 1.82 1.80 0.82
H 0.14 0.19 1.53
C 1.15 3.33 1.66
C -0.95 -2.04 0.31
H -2.48 -1.89 -2.07
H -1.33 1.95 0.69
C 0.38 0.58 0.54
H 3.02 1.39 -1.33
H 2.73 0.77 2.88
H -1.11 -3.96 -0.61
C -0.83 1.29 -0.00
H 3.25 3.04 -0.77
H 1.73 2.59 -1.53
H -2.15 1.77 -1.57
H 0.66 3.08 2.60
C -3.19 -2.69 -1.85
H 3.99 1.62 1.98
H 1.96 4.03 1.88
H -4.20 -2.37 -2.07
H 0.43 3.85 1.03
C 3.11 0.98 1.88
C 2.52 2.24 -0.86
C -3.07 -3.11 -0.41
C -1.66 -3.35 0.11
N 0.87 -0.53 -0.26
C -1.29 1.20 -1.25
H 3.43 0.03 1.43
H -1.38 -1.36 1.04
H 0.52 -2.37 -1.15

Structure: C=C[C@@H](N/C=C/CC(C)=O)[Si](C)(C)C

35
C11H21NOSi
H -3.13 0.24 -0.33
C 1.37 1.41 0.64
H -1.16 2.84 0.40
C -2.62 -0.73 -0.40
H -2.24 -0.98 0.60
C -1.27 3.00 -0.67
H -0.83 -3.09 -1.79
C -0.12 0.82 -1.21
H 0.05 -0.12 0.68
H 1.80 2.11 -0.07
H 0.23 0.55 2.98
H 2.78 1.88 2.11
H -1.12 -0.25 -4.09
H -2.57 0.48 -3.41
H 1.75 0.61 3.90
H -1.76 3.90 -1.00
H 0.76 0.72 -1.86
H -2.50 -1.26 -3.68
C -1.92 -0.39 -3.37
H 2.85 -1.82 4.02
O 0.75 -1.66 1.86
H 0.59 -2.18 -2.31
H -0.91 2.31 -2.61
C -0.22 -2.21 -1.57
H 3.68 -0.96 2.74
C 1.31 0.40 2.92
C 1.91 1.30 1.87
H 3.03 -2.59 2.43
H 0.22 -2.35 -0.58
H -3.36 -1.48 -0.67
Si -1.24 -0.66 -1.65
C 2.87 -1.65 2.94
C 1.56 -1.04 2.53
C -0.80 2.12 -1.55
N 0.27 0.74 0.19

Structure: C=C[C@@H](N/C=C\CC(C)=O)[Si](C)(C)C